Bond strengths (calculated, gas phase, 298.15 K, ±1.9 kJ/mol):

Nc1cncc(Br)c1:

| bond | radicals formed | bond dissociation enthalpy (kJ/mol) |
| --- | --- | --- |
| C-H | Nc1[c]c(Br)cnc1 + hydrogen atom, [H] | 477.0 |
| C-H | Nc1cn[c]c(Br)c1 + hydrogen atom, [H] | 458.5 |
| C-H | Nc1[c]ncc(Br)c1 + hydrogen atom, [H] | 447.9 |
| C-N | amino radical, [NH2] + Brc1c[c]cnc1 | 437.4 |
| N-H | [NH]c1cncc(Br)c1 + hydrogen atom, [H] | 385.3 |
| C-Br | Nc1c[c]cnc1 + bromine atom, [Br] | 341.9 |

Nc1cncc(C=O)c1:

| bond | radicals formed | bond dissociation enthalpy (kJ/mol) |
| --- | --- | --- |
| C-H | Nc1[c]c(C=O)cnc1 + hydrogen atom, [H] | 481.2 |
| C-H | Nc1cn[c]c(C=O)c1 + hydrogen atom, [H] | 454.0 |
| C-H | Nc1[c]ncc(C=O)c1 + hydrogen atom, [H] | 445.8 |
| C-N | amino radical, [NH2] + O=Cc1c[c]cnc1 | 440.3 |
| C-C | Nc1c[c]cnc1 + formyl radical, [CH]=O | 413.9 |
| N-H | [NH]c1cncc(C=O)c1 + hydrogen atom, [H] | 389.8 |
| C-H | Nc1cncc([C]=O)c1 + hydrogen atom, [H] | 382.2 |

Nc1cncc(F)c1:

| bond | radicals formed | bond dissociation enthalpy (kJ/mol) |
| --- | --- | --- |
| C-F | Nc1c[c]cnc1 + fluorine atom, [F] | 524.8 |
| C-H | Nc1[c]c(F)cnc1 + hydrogen atom, [H] | 483.1 |
| C-H | Nc1cn[c]c(F)c1 + hydrogen atom, [H] | 456.8 |
| C-H | Nc1[c]ncc(F)c1 + hydrogen atom, [H] | 449.3 |
| C-N | amino radical, [NH2] + Fc1c[c]cnc1 | 437.3 |
| N-H | [NH]c1cncc(F)c1 + hydrogen atom, [H] | 384.4 |